Tautomers, calculated (gas phase, 298.15 K, ±0.03 eV)

| tautomer A | tautomer B | ΔH (A to B) (eV) | ΔG (A to B) (eV) | B at equilibrium (%) |
| --- | --- | --- | --- | --- |
| COC(=O)c1cccc(C(=O)NCC#N)c1 | COC(=O)c1cccc(C(O)=NCC#N)c1 | 0.562 | 0.586 | <1 |